## C56 fullerenes with a closed shell (from a machine-learned potential, ±4 kcal/mol), calculated

cage         pairs of pentagons that share an edge  roundness (shortest over longest axis)  energy above the lowest C56 cage with a closed shell (kcal/mol)
C56 no. 189  10                                     0.58                                    149.8
C56 no. 742  7                                      0.85                                    78.8
C56 no. 890  6                                      0.78                                    51.4
C56 no. 7    14                                     0.50                                    236.0
C56 no. 382  7                                      0.76                                    65.2
C56 no. 159  11                                     0.66                                    146.8
C56 no. 533  7                                      0.82                                    66.8
C56 no. 18   13                                     0.53                                    212.4
C56 no. 332  11                                     0.70                                    146.0
C56 no. 129  10                                     0.63                                    135.5
C56 no. 369  9                                      0.65                                    145.8
C56 no. 546  9                                      0.81                                    109.7
C56 no. 655  9                                      0.70                                    137.6
C56 no. 394  10                                     0.75                                    121.2
C56 no. 370  10                                     0.66                                    154.7
C56 no. 767  7                                      0.74                                    89.3
C56 no. 31   13                                     0.58                                    192.4
C56 no. 127  10                                     0.63                                    132.3
C56 no. 374  9                                      0.73                                    118.4
C56 no. 768  6                                      0.75                                    63.1
C56 no. 312  10                                     0.62                                    147.0
C56 no. 114  9                                      0.63                                    129.9
C56 no. 747  8                                      0.80                                    96.1
C56 no. 422  9                                      0.64                                    147.0
C56 no. 663  7                                      0.74                                    72.5
C56 no. 553  6                                      0.80                                    41.8
C56 no. 646  9                                      0.67                                    126.4
C56 no. 445  9                                      0.68                                    127.6
C56 no. 786  8                                      0.83                                    85.5
C56 no. 328  10                                     0.64                                    140.9